Calculated bonds broken and formed (gas phase, 298.15 K, bond dissociation enthalpies in kcal/mol, ±0.4 kcal/mol)

FCN=CBr + hydrogen, [H][H] → CN=CBr + hydrogen fluoride, F
Broken: C-F in FCN=CBr 101.7, H-H in hydrogen, [H][H] 104.1
Formed: C-H in CN=CBr 88.9, F-H in hydrogen fluoride, F 136.3
ΔH = 205.8 - 225.2 = -19.4 kcal/mol

COC(=O)c1nc(C)cs1 + water, O → COC(=O)c1nc(O)cs1 + methane, C
Broken: C-C in COC(=O)c1nc(C)cs1 107.2, O-H in water, O 118.6
Formed: C-O in COC(=O)c1nc(O)cs1 115.8, C-H in methane, C 104.7
ΔH = 225.8 - 220.5 = 5.3 kcal/mol

N=CC=C[SiH3] + hydrogen sulfide, S → N=CS + C=C[SiH3]
Broken: C-C in N=CC=C[SiH3] 100.4, S-H in hydrogen sulfide, S 90.9
Formed: C-S in N=CS 76.5, C-H in C=C[SiH3] 107.7
ΔH = 191.3 - 184.2 = 7.1 kcal/mol